Geometry, computed (gas phase, Å, at the energy minimum)

CN(C)c1cccc(S(=O)(=O)NCS)c1, C9H14N2O2S2

Rotational constants (GHz): 0.753, 0.256, 0.247

29
CN(C)c1cccc(S(=O)(=O)NCS)c1
O -0.57 -1.42 -3.36
H -1.96 0.38 -2.23
H 0.24 3.01 2.81
C -0.18 -0.15 -1.15
H -2.40 2.34 -0.75
C 2.61 0.89 1.80
O 1.53 -1.87 -2.08
H -0.89 2.88 1.07
S 0.13 -1.58 -2.13
C 0.70 0.14 -0.11
N -0.60 -2.83 -1.35
H 2.52 -0.19 1.85
C -2.04 -2.79 -1.17
H -2.26 -5.11 -1.45
N 1.30 1.52 1.79
C -0.68 2.02 0.47
C 1.23 2.84 2.38
H 3.20 1.14 0.91
C 0.46 1.23 0.73
H -0.08 -3.10 -0.51
H 1.58 -0.48 -0.00
H -2.36 -2.00 -0.49
H 1.44 3.64 1.66
C -1.54 1.71 -0.57
H 1.95 2.89 3.19
S -2.64 -4.32 -0.44
H 3.15 1.22 2.68
H -2.49 -2.62 -2.14
C -1.31 0.61 -1.40

CN(C)c1cccc(S(=O)(=O)NC[N+](=O)[O-])c1, C9H13N3O4S

Rotational constants (GHz): 0.631, 0.355, 0.302

30
CN(C)c1cccc(S(=O)(=O)NC[N+](=O)[O-])c1
C 1.01 0.83 0.59
O -0.18 -2.47 -0.93
H -1.16 0.89 0.49
H 3.14 1.26 2.26
C 0.84 0.61 -2.24
H -2.97 -2.70 -1.14
N 1.09 0.95 1.96
H 3.14 0.71 0.24
H 2.23 0.75 3.67
C -0.24 0.81 -0.06
C 2.16 0.72 -0.21
O -1.78 0.87 -3.57
N -2.18 -1.11 -2.20
H -0.54 -0.27 2.57
H 2.63 -0.43 2.42
H 0.12 0.84 3.79
H -2.96 -1.13 -0.28
H -1.63 -1.61 -2.88
H 0.76 0.54 -3.31
O -1.24 -2.34 0.96
C 2.34 0.61 2.60
N -1.16 -2.22 -0.25
H 2.98 0.56 -2.17
C -0.30 0.70 -1.44
S -1.87 0.52 -2.19
C -2.43 -1.78 -0.98
C 2.07 0.63 -1.59
O -2.85 1.08 -1.32
H -0.87 1.47 2.49
C -0.12 0.73 2.73

CNS(=O)(=O)c1cccc(Br)c1, C7H8BrNO2S

Rotational constants (GHz): 1.246, 0.301, 0.276

20
CNS(=O)(=O)c1cccc(Br)c1
C -0.45 -1.60 1.87
N 1.82 0.89 -1.31
O 2.12 1.75 0.95
C -1.79 -1.59 1.48
H 0.31 -0.30 -2.25
C 0.44 -0.63 1.43
C -0.04 0.37 0.59
C -1.37 0.41 0.19
O 0.32 2.66 -0.52
Br 0.17 -2.97 3.01
C 1.00 0.52 -2.47
H 1.67 0.22 -3.27
H -2.46 -2.36 1.83
H 2.50 0.20 -1.02
H 0.44 1.39 -2.78
S 1.09 1.58 -0.03
H 1.47 -0.63 1.76
H -3.28 -0.56 0.35
H -1.71 1.21 -0.44
C -2.24 -0.58 0.64

CNS(=O)(=O)c1cccc(C#N)c1, C8H8N2O2S

Rotational constants (GHz): 1.281, 0.467, 0.407

21
CNS(=O)(=O)c1cccc(C#N)c1
C 0.54 -2.73 0.09
H -1.89 2.65 0.89
H -0.85 -3.04 1.69
C -0.31 -2.31 1.11
H 0.66 -3.78 -0.13
C 1.25 -1.79 -0.65
O -0.14 1.84 2.39
C 1.12 -0.43 -0.38
H -1.10 -0.62 2.18
O 1.13 2.36 0.31
H 1.68 0.31 -0.93
C -0.45 -0.96 1.39
H -0.98 1.51 -1.69
C -1.38 2.35 -1.13
N -1.37 2.02 0.29
C 2.12 -2.22 -1.70
N 2.82 -2.58 -2.56
C 0.26 -0.03 0.64
S 0.07 1.69 0.99
H -2.41 2.51 -1.44
H -0.78 3.24 -1.36